## Calculated bond lengths and angles (gas phase, atoms numbered as in the SMILES, hydrogens last)

### CC#C/C=C\OCc1ccccc1

bond	length (Å)
C1-C2	1.459
C2#C3	1.209
C3-C4	1.421
C4=C5	1.339
C5-O6	1.353
O6-C7	1.422
C7-C8	1.506
C8:C9	1.392
C9:C10	1.392
C10:C11	1.390
C11:C12	1.392
C12:C13	1.389
C13:C8	1.394

angle	value (degrees)
C1-C2-C3	179.6
C2-C3-C4	179.0
C3-C4-C5	123.8
C4-C5-O6	122.2
C5-O6-C7	114.1
O6-C7-C8	112.6
C7-C8-C9	120.4
C7-C8-C13	120.2
C9-C8-C13	119.4
C8-C9-C10	120.5
C9-C10-C11	119.9
C10-C11-C12	119.8
C11-C12-C13	120.3
C12-C13-C8	120.2

### CC#CCO/C=C/C

bond	length (Å)
C1-C2	1.459
C2#C3	1.206
C3-C4	1.464
C4-O5	1.417
O5-C6	1.361
C6=C7	1.333
C7-C8	1.497

angle	value (degrees)
C1-C2-C3	179.5
C2-C3-C4	179.4
C3-C4-O5	113.4
C4-O5-C6	116.3
O5-C6-C7	128.3
C6-C7-C8	121.6